# Reaction energies, calculated (isolated molecules, 298.15 K, ±0.4 to 0.9 kcal/mol)

reaction: type | reaction enthalpy (kcal/mol) | ΔG (kcal/mol) | log10 K
- O=C(Br)C[N+](=O)[O-] + 3 hydrogen, [H][H] = NCC(=O)Br + 2 water, O: reduction of the nitro group with hydrogen | -112.7 | -109.2 | 80.1
- O=C(Br)C[SiH3] + methane, C = CC[SiH3] + O=CBr: exchange of groups with methane | 13.4 | 11.6 | -8.5
- O=C(Br)Cc1ccc(C(F)(F)F)cc1 + nitric acid, O[N+](=O)[O-] = O=C(Br)Cc1ccc(C(F)(F)F)c([N+](=O)[O-])c1 + water, O: nitration of the aromatic ring with nitric acid | -21.0 | -19.1 | 14.0
- O=C(Br)Cc1ccc([N+](=O)[O-])cc1 + methane, C = CC(=O)Br + Cc1ccc([N+](=O)[O-])cc1: exchange of groups with methane | 0.0 | -3.4 | 2.5
- O=C(Br)Cc1cccs1 + nitric acid, O[N+](=O)[O-] = O=C(Br)Cc1cc([N+](=O)[O-])cs1 + water, O: nitration of the aromatic ring with nitric acid | -28.2 | -26.8 | 19.6
- O=C(Br)Cc1ccncc1 + methane, C = CCc1ccncc1 + O=CBr: exchange of groups with methane | 9.2 | 6.9 | -5.0
- C#CCC(=O)C(=O)CC(N)=O + hydrogen cyanide, C#N = C#CCC(O)(C#N)C(=O)CC(N)=O: addition of hydrogen cyanide to the carbonyl group | -14.9 | -2.4 | 1.8
- C#CCC(=O)C(=O)Cc1ccco1 + hydrogen, [H][H] = C#CCC(=O)C(O)Cc1ccco1: hydrogenation of the C=O bond | -20.6 | -11.0 | 8.0